# Acidities, calculated (isolated molecules, 298.15 K, ±0.5 kcal/mol)

## CCC(=O)Cc1ccc([N+](=O)[O-])cc1

ion formed	atom	deprotonation enthalpy (kcal/mol)
CCC(=O)[CH-]c1ccc([N+](=O)[O-])cc1	C	332.9
C[CH-]C(=O)Cc1ccc([N+](=O)[O-])cc1	C	353.1

## CCCC(=O)Cc1ccccc1

ion formed	atom	deprotonation enthalpy (kcal/mol)
CCCC(=O)[CH-]c1ccccc1	C	349.9
CC[CH-]C(=O)Cc1ccccc1	C	361.7

## CCCC(=O)c1ccccc1

ion formed	atom	deprotonation enthalpy (kcal/mol)
CC[CH-]C(=O)c1ccccc1	C	360.4

## CN(C)C(=O)CC(C)(C)C

ion formed	atom	deprotonation enthalpy (kcal/mol)
CN(C)C(=O)[CH-]C(C)(C)C	C	371.6

## CN(C)C(=O)COC(F)(F)F

ion formed	atom	deprotonation enthalpy (kcal/mol)
CN(C)C(=O)[CH-]OC(F)(F)F	C	363.0

## CN(C)C(=O)CS

ion formed	atom	deprotonation enthalpy (kcal/mol)
CN(C)C(=O)C[S-]	S	345.3
CN(C)C(=O)[CH-]S	C	364.6

## CN(C)C(=O)CS(C)(=O)=O

ion formed	atom	deprotonation enthalpy (kcal/mol)
CN(C)C(=O)[CH-]S(C)(=O)=O	C	348.0
[CH2-]S(=O)(=O)CC(=O)N(C)C	C	363.3

## CN(C)C(=O)C[N+](=O)[O-]

ion formed	atom	deprotonation enthalpy (kcal/mol)
CN(C)C(=O)[CH-][N+](=O)[O-]	C	340.3

## CN(C)CC(=O)Br

ion formed	atom	deprotonation enthalpy (kcal/mol)
CN(C)[CH-]C(=O)Br	C	345.6

## CN(C)CC(=O)C(F)F

ion formed	atom	deprotonation enthalpy (kcal/mol)
CN(C)[CH-]C(=O)C(F)F	C	350.6
CN(C)CC(=O)[C-](F)F	C	364.0

## CN(C)CC(=O)CC(=O)O

ion formed	atom	deprotonation enthalpy (kcal/mol)
CN(C)CC(=O)[CH-]C(=O)O	C	330.6
CN(C)CC(=O)CC(=O)[O-]	O	336.5
CN(C)[CH-]C(=O)CC(=O)O	C	358.7

## CN(C)CC(=O)CCl

ion formed	atom	deprotonation enthalpy (kcal/mol)
CN(C)CC(=O)[CH-]Cl	C	354.2
CN(C)[CH-]C(=O)CCl	C	355.9